## Conformers (computed, isolated molecules, atoms numbered as in the SMILES, hydrogens last, from a machine-learned potential, ±0.4 kJ/mol)

### O=C(O[C@H]1CNc2nccnc21)c1c[nH]cn1

{"conformer": "1", "shape": "O1-C2-O3-C4 -2°; C2-O3-C4-C5 78°; O1-C2-C13-C14 178°", "delta_e_kj_per_mol": 0.00}
{"conformer": "2", "shape": "O1-C2-O3-C4 -1°; C2-O3-C4-C5 79°; O1-C2-C13-C14 1°", "delta_e_kj_per_mol": 0.67}
{"conformer": "3", "shape": "O1-C2-O3-C4 -2°; C2-O3-C4-C5 74°; O1-C2-C13-C14 2°", "delta_e_kj_per_mol": 3.25}
{"conformer": "4", "shape": "O1-C2-O3-C4 -3°; C2-O3-C4-C5 150°; O1-C2-C13-C14 4°", "delta_e_kj_per_mol": 4.83}
{"conformer": "5", "shape": "O1-C2-O3-C4 2°; C2-O3-C4-C5 -65°; O1-C2-C13-C14 -5°", "delta_e_kj_per_mol": 6.43}

### O=C(O[C@H]1CO[C@H]2CCC[C@H]2C1)n1cnnc1

{"conformer": "1", "shape": "O1-C2-O3-C4 0°; C2-O3-C4-C5 79°; O1-C2-N13-C14 180°; O3 on C4 axial; C8 on C7 equatorial; C10 on C11 axial", "delta_e_kj_per_mol": 0.00}
{"conformer": "2", "shape": "O1-C2-O3-C4 2°; C2-O3-C4-C5 79°; O1-C2-N13-C14 -179°; O3 on C4 axial; C8 on C7 equatorial; C10 on C11 axial", "delta_e_kj_per_mol": 1.18}
{"conformer": "3", "shape": "O1-C2-O3-C4 3°; C2-O3-C4-C5 79°; O1-C2-N13-C14 -178°; O3 on C4 axial; C8 on C7 equatorial; C10 on C11 axial", "delta_e_kj_per_mol": 1.19}
{"conformer": "4", "shape": "O1-C2-O3-C4 -1°; C2-O3-C4-C5 73°; O1-C2-N13-C14 -179°", "delta_e_kj_per_mol": 7.99}
{"conformer": "5", "shape": "O1-C2-O3-C4 -2°; C2-O3-C4-C5 161°; O1-C2-N13-C14 1°", "delta_e_kj_per_mol": 9.59}

### O=C(O[C@H]1CO[C@H]2CCC[C@@H]2C1)n1cnnc1

{"conformer": "1", "shape": "O1-C2-O3-C4 -3°; C2-O3-C4-C5 158°; O1-C2-N13-C14 179°; O3 on C4 axial; C8 on C7 equatorial; C10 on C11 equatorial", "delta_e_kj_per_mol": 0.00}
{"conformer": "2", "shape": "O1-C2-O3-C4 3°; C2-O3-C4-C5 79°; O1-C2-N13-C14 -178°; O3 on C4 axial; C8 on C7 equatorial; C10 on C11 equatorial", "delta_e_kj_per_mol": 0.21}
{"conformer": "3", "shape": "O1-C2-O3-C4 -1°; C2-O3-C4-C5 163°; O1-C2-N13-C14 0°", "delta_e_kj_per_mol": 28.20}

### O=C(O[C@H]1CO[C@@H]2CCC[C@H]2C1)n1cnnc1

{"conformer": "1", "shape": "O1-C2-O3-C4 -2°; C2-O3-C4-C5 158°; O1-C2-N13-C14 1°; O3 on C4 equatorial; C8 on C7 equatorial; C10 on C11 equatorial", "delta_e_kj_per_mol": 0.00}
{"conformer": "2", "shape": "O1-C2-O3-C4 -1°; C2-O3-C4-C5 83°; O1-C2-N13-C14 -1°; O3 on C4 equatorial; C8 on C7 equatorial; C10 on C11 equatorial", "delta_e_kj_per_mol": 0.56}
{"conformer": "3", "shape": "O1-C2-O3-C4 3°; C2-O3-C4-C5 -66°; O1-C2-N13-C14 1°; O3 on C4 equatorial; C8 on C7 equatorial; C10 on C11 equatorial", "delta_e_kj_per_mol": 9.70}

### O=C(O[C@H]1CO[C@@H]2CCC[C@@H]2C1)n1cnnc1

{"conformer": "1", "shape": "O1-C2-O3-C4 -1°; C2-O3-C4-C5 82°; O1-C2-N13-C14 178°; O3 on C4 equatorial; C8 on C7 equatorial; C10 on C11 axial", "delta_e_kj_per_mol": 0.00}
{"conformer": "2", "shape": "O1-C2-O3-C4 1°; C2-O3-C4-C5 75°; O1-C2-N13-C14 -179°", "delta_e_kj_per_mol": 4.82}
{"conformer": "3", "shape": "O1-C2-O3-C4 0°; C2-O3-C4-C5 74°; O1-C2-N13-C14 -2°", "delta_e_kj_per_mol": 5.85}
{"conformer": "4", "shape": "O1-C2-O3-C4 -3°; C2-O3-C4-C5 160°; O1-C2-N13-C14 -1°", "delta_e_kj_per_mol": 6.21}
{"conformer": "5", "shape": "O1-C2-O3-C4 -2°; C2-O3-C4-C5 159°; O1-C2-N13-C14 -1°", "delta_e_kj_per_mol": 6.88}

### O=C(O[C@H]1CO[C@H]2CCCC[C@H]2C1)c1ccccc1C(F)(F)F

{"conformer": "1", "shape": "O1-C2-O3-C4 -1°; C2-O3-C4-C5 165°; O1-C2-C14-C15 137°; C18-C19-C20-F21 -101°", "delta_e_kj_per_mol": 0.00}
{"conformer": "2", "shape": "O1-C2-O3-C4 0°; C2-O3-C4-C5 78°; O1-C2-C14-C15 136°; C18-C19-C20-F21 137°", "delta_e_kj_per_mol": 0.30}
{"conformer": "3", "shape": "O1-C2-O3-C4 0°; C2-O3-C4-C5 158°; O1-C2-C14-C15 138°; C18-C19-C20-F21 17°", "delta_e_kj_per_mol": 5.44}
{"conformer": "4", "shape": "O1-C2-O3-C4 -4°; C2-O3-C4-C5 161°; O1-C2-C14-C15 -42°; C18-C19-C20-F21 -100°", "delta_e_kj_per_mol": 7.26}
{"conformer": "5", "shape": "O1-C2-O3-C4 -5°; C2-O3-C4-C5 160°; O1-C2-C14-C15 -40°; C18-C19-C20-F21 20°", "delta_e_kj_per_mol": 7.61}